Calculated positions (Å), relaxed molecules. Atoms in the order of the SMILES, hydrogens last

O=C(Cc1ccccc1)/N=C/F

O1: at (-2.763, 1.515, -0.592)
C2: at (-1.615, 1.667, -0.264)
C3: at (-1.037, 1.193, 1.051)
C4: at (-0.168, -0.014, 0.791)
C5: at (1.221, 0.076, 0.837)
C6: at (2.011, -1.033, 0.548)
C7: at (1.416, -2.241, 0.204)
C8: at (0.030, -2.337, 0.150)
C9: at (-0.758, -1.230, 0.440)
N10: at (-0.678, 2.337, -1.081)
C11: at (-0.186, 1.721, -2.046)
F12: at (0.682, 2.326, -2.846)
H13: at (-0.447, 1.993, 1.496)
H14: at (-1.869, 0.945, 1.705)
H15: at (1.686, 1.017, 1.100)
H16: at (3.088, -0.951, 0.594)
H17: at (2.029, -3.103, -0.018)
H18: at (-0.439, -3.274, -0.116)
H19: at (-1.837, -1.302, 0.395)
H20: at (-0.368, 0.694, -2.350)

Bonds of each atom but hydrogen, with their lengths:
O1: C2 1.204
C2: O1 1.204, C3 1.513, N10 1.412
C3: C2 1.513, C4 1.510, H13 1.089, H14 1.087
C4: C3 1.510, C5 1.393, C9 1.396
C5: C4 1.393, C6 1.392, H15 1.082
C6: C5 1.392, C7 1.390, H16 1.081
C7: C6 1.390, C8 1.390, H17 1.081
C8: C7 1.390, C9 1.389, H18 1.081
C9: C4 1.396, C8 1.389, H19 1.082
N10: C2 1.412, C11 1.246
C11: N10 1.246, F12 1.326, H20 1.086
F12: C11 1.326

N10=C11 E: C2 and F12 on opposite sides

CO[C@@](O)(CC(=O)O)[Si](C)(C)C

C1: at (-1.949, -1.233, -0.942)
O2: at (-1.687, 0.027, -0.352)
C3: at (-0.328, 0.439, -0.389)
O4: at (0.128, 0.570, -1.720)
C5: at (-0.355, 1.791, 0.336)
C6: at (-1.453, 2.695, -0.155)
O7: at (-2.311, 3.199, 0.512)
O8: at (-1.357, 2.924, -1.494)
Si9: at (0.928, -0.750, 0.463)
C10: at (2.482, 0.237, 0.773)
C11: at (0.190, -1.323, 2.078)
C12: at (1.339, -2.180, -0.661)
H13: at (-3.028, -1.307, -1.043)
H14: at (-1.599, -2.049, -0.305)
H15: at (-1.482, -1.315, -1.922)
H16: at (-0.354, 1.303, -2.123)
H17: at (-0.523, 1.646, 1.401)
H18: at (0.602, 2.289, 0.188)
H19: at (-2.108, 3.486, -1.726)
H20: at (2.324, 1.050, 1.482)
H21: at (3.262, -0.409, 1.179)
H22: at (2.857, 0.666, -0.159)
H23: at (-0.735, -1.879, 1.924)
H24: at (0.888, -1.973, 2.607)
H25: at (-0.037, -0.479, 2.733)
H26: at (0.534, -2.911, -0.723)
H27: at (2.230, -2.695, -0.295)
H28: at (1.546, -1.817, -1.667)

Bonds of each atom but hydrogen, with their lengths:
C1: O2 1.416, H13 1.086, H14 1.093, H15 1.089
O2: C1 1.416, C3 1.421
C3: O2 1.421, O4 1.413, C5 1.534, Si9 1.928
O4: C3 1.413, H16 0.965
C5: C3 1.534, C6 1.505, H17 1.088, H18 1.089
C6: C5 1.505, O7 1.198, O8 1.362
O7: C6 1.198
O8: C6 1.362, H19 0.966
Si9: C3 1.928, C10 1.867, C11 1.866, C12 1.865
C10: Si9 1.867, H20 1.090, H21 1.091, H22 1.092
C11: Si9 1.866, H23 1.090, H24 1.091, H25 1.092
C12: Si9 1.865, H26 1.089, H27 1.092, H28 1.089

C=CC/C=C/C=C\C=C/Br

C1: at (-3.485, -0.685, 2.727)
C2: at (-2.224, -0.628, 2.301)
C3: at (-1.746, -1.200, 0.997)
C4: at (-1.240, -0.129, 0.080)
C5: at (0.025, -0.035, -0.359)
C6: at (0.469, 1.028, -1.237)
C7: at (1.714, 1.199, -1.732)
C8: at (2.842, 0.336, -1.466)
C9: at (4.084, 0.492, -1.941)
Br10: at (4.609, 1.901, -3.074)
H11: at (-3.781, -0.248, 3.669)
H12: at (-4.252, -1.175, 2.141)
H13: at (-1.477, -0.126, 2.904)
H14: at (-0.949, -1.924, 1.177)
H15: at (-2.574, -1.733, 0.522)
H16: at (-1.958, 0.626, -0.224)
H17: at (0.739, -0.787, -0.046)
H18: at (-0.287, 1.752, -1.517)
H19: at (1.896, 2.045, -2.381)
H20: at (2.698, -0.526, -0.826)
H21: at (4.893, -0.183, -1.714)

Bonds of each atom but hydrogen, with their lengths:
C1: C2 1.332, H11 1.080, H12 1.082
C2: C1 1.332, C3 1.502, H13 1.083
C3: C2 1.502, C4 1.498, H14 1.092, H15 1.093
C4: C3 1.498, C5 1.342, H16 1.085
C5: C4 1.342, C6 1.448, H17 1.083
C6: C5 1.448, C7 1.351, H18 1.084
C7: C6 1.351, C8 1.445, H19 1.082
C8: C7 1.445, C9 1.339, H20 1.083
C9: C8 1.339, Br10 1.883, H21 1.078
Br10: C9 1.883

C4=C5 E: C3 and C6 on opposite sides
C6=C7 Z: C5 and C8 on the same side
C8=C9 Z: C7 and Br10 on the same side

O/N=C(\O)Cc1ccc(C(F)(F)F)cc1

O1: at (3.946, -1.086, -1.709)
N2: at (2.591, -1.486, -1.867)
C3: at (1.861, -0.436, -1.895)
O4: at (2.321, 0.818, -1.792)
C5: at (0.381, -0.562, -2.018)
C6: at (-0.314, -0.177, -0.735)
C7: at (-0.198, -1.000, 0.388)
C8: at (-0.824, -0.662, 1.576)
C9: at (-1.572, 0.511, 1.652)
C10: at (-2.232, 0.857, 2.953)
F11: at (-1.329, 1.085, 3.918)
F12: at (-3.012, -0.141, 3.390)
F13: at (-2.997, 1.947, 2.863)
C14: at (-1.691, 1.340, 0.547)
C15: at (-1.059, 0.992, -0.643)
H16: at (4.412, -1.922, -1.710)
H17: at (3.280, 0.759, -1.683)
H18: at (0.044, 0.081, -2.831)
H19: at (0.160, -1.595, -2.277)
H20: at (0.388, -1.907, 0.324)
H21: at (-0.738, -1.304, 2.441)
H22: at (-2.270, 2.249, 0.612)
H23: at (-1.148, 1.639, -1.505)

Bonds of each atom but hydrogen, with their lengths:
O1: N2 1.422, H16 0.957
N2: O1 1.422, C3 1.279
C3: N2 1.279, O4 1.340, C5 1.490
O4: C3 1.340, H17 0.967
C5: C3 1.490, C6 1.509, H18 1.090, H19 1.088
C6: C5 1.509, C7 1.397, C15 1.389
C7: C6 1.397, C8 1.385, H20 1.082
C8: C7 1.385, C9 1.393, H21 1.081
C9: C8 1.393, C10 1.499, C14 1.387
C10: C9 1.499, F11 1.341, F12 1.340, F13 1.335
F11: C10 1.341
F12: C10 1.340
F13: C10 1.335
C14: C9 1.387, C15 1.392, H22 1.080
C15: C6 1.389, C14 1.392, H23 1.081

N2=C3 Z: O1 and O4 on the same side

O=C(/C=C\S)OCc1ccc(C(F)(F)F)cc1

O1: at (0.309, 2.375, 0.963)
C2: at (1.198, 1.706, 1.452)
C3: at (1.546, 1.618, 2.868)
C4: at (0.923, 2.289, 3.855)
S5: at (-0.402, 3.397, 3.789)
O6: at (2.017, 0.934, 0.713)
C7: at (1.740, 0.916, -0.701)
C8: at (0.643, -0.055, -1.029)
C9: at (0.905, -1.425, -1.019)
C10: at (-0.100, -2.337, -1.299)
C11: at (-1.380, -1.876, -1.596)
C12: at (-2.449, -2.872, -1.936)
F13: at (-3.676, -2.355, -1.823)
F14: at (-2.327, -3.317, -3.195)
F15: at (-2.394, -3.947, -1.142)
C16: at (-1.653, -0.515, -1.614)
C17: at (-0.641, 0.393, -1.325)
H18: at (2.366, 0.964, 3.120)
H19: at (1.277, 2.142, 4.868)
H20: at (-0.568, 3.325, 2.459)
H21: at (2.679, 0.607, -1.152)
H22: at (1.485, 1.920, -1.030)
H23: at (1.902, -1.777, -0.786)
H24: at (0.104, -3.397, -1.286)
H25: at (-2.650, -0.166, -1.839)
H26: at (-0.849, 1.453, -1.310)

Bonds of each atom but hydrogen, with their lengths:
O1: C2 1.215
C2: O1 1.215, C3 1.461, O6 1.346
C3: C2 1.461, C4 1.346, H18 1.079
C4: C3 1.346, S5 1.728, H19 1.083
S5: C4 1.728, H20 1.342
O6: C2 1.346, C7 1.441
C7: O6 1.441, C8 1.501, H21 1.087, H22 1.087
C8: C7 1.501, C9 1.395, C17 1.392
C9: C8 1.395, C10 1.386, H23 1.083
C10: C9 1.386, C11 1.393, H24 1.080
C11: C10 1.393, C12 1.500, C16 1.388
C12: C11 1.500, F13 1.336, F14 1.341, F15 1.338
F13: C12 1.336
F14: C12 1.341
F15: C12 1.338
C16: C11 1.388, C17 1.390, H25 1.080
C17: C8 1.392, C16 1.390, H26 1.080

C3=C4 Z: C2 and S5 on the same side

O=C(CC(F)F)C[C@@H](O)c1ccc(F)cc1

O1: at (0.426, -0.944, -2.798)
C2: at (0.350, -1.465, -1.704)
C3: at (0.662, -2.942, -1.551)
C4: at (2.123, -3.175, -1.844)
F5: at (2.415, -4.492, -1.721)
F6: at (2.877, -2.509, -0.924)
C7: at (-0.022, -0.706, -0.461)
C8: at (-0.201, 0.791, -0.699)
O9: at (-1.236, 1.022, -1.635)
C10: at (-0.544, 1.489, 0.591)
C11: at (-1.860, 1.826, 0.895)
C12: at (-2.173, 2.426, 2.111)
C13: at (-1.153, 2.680, 3.008)
F14: at (-1.449, 3.261, 4.182)
C15: at (0.165, 2.363, 2.735)
C16: at (0.461, 1.766, 1.516)
H17: at (0.448, -3.307, -0.548)
H18: at (0.073, -3.501, -2.277)
H19: at (2.426, -2.839, -2.832)
H20: at (-0.952, -1.130, -0.067)
H21: at (0.748, -0.899, 0.291)
H22: at (0.743, 1.196, -1.079)
H23: at (-0.930, 0.641, -2.464)
H24: at (-2.636, 1.632, 0.171)
H25: at (-3.187, 2.701, 2.362)
H26: at (0.935, 2.590, 3.458)
H27: at (1.490, 1.523, 1.282)

Bonds of each atom but hydrogen, with their lengths:
O1: C2 1.214
C2: O1 1.214, C3 1.517, C7 1.503
C3: C2 1.517, C4 1.508, H17 1.089, H18 1.089
C4: C3 1.508, F5 1.355, F6 1.363, H19 1.087
F5: C4 1.355
F6: C4 1.363
C7: C2 1.503, C8 1.526, H20 1.095, H21 1.093
C8: C7 1.526, O9 1.414, C10 1.506, H22 1.095
O9: C8 1.414, H23 0.962
C10: C8 1.506, C11 1.392, C16 1.394
C11: C10 1.392, C12 1.392, H24 1.079
C12: C11 1.392, C13 1.382, H25 1.080
C13: C12 1.382, F14 1.343, C15 1.383
F14: C13 1.343
C15: C13 1.383, C16 1.389, H26 1.080
C16: C10 1.394, C15 1.389, H27 1.083

C8 [C@@H]: H22, O9, C10 clockwise seen from C7